# Bonds broken and formed (computed, isolated molecules, 298.15 K, bond dissociation enthalpies in kcal/mol, machine-learned potential, ±0.5 kcal/mol)

C=CCSC=CC=O + N (ammonia) -> NC=O (formamide) + C=CCSC=C: ΔH -4.2 kcal/mol
  broken: C-C in C=CCSC=CC=O 99.0, N-H in N (ammonia) 107.2
  formed: C-N in NC=O (formamide) 99.4, C-H in C=CCSC=C 111.0